Calculated interaction energies of F (hydrogen fluoride) and BrBr (bromine), H···Br (gas phase, molecules kept rigid in the shapes that they have in contact, zero with the same shapes far apart, machine-learned potential, ±0.1 kcal/mol)

distance (Å)  energy (kcal/mol)
2.12          -0.3
2.32          -1.8
2.52          -2.1
2.72          -1.9
2.92          -1.6
3.22          -1.2
3.52          -0.8
4.02          -0.5
4.52          -0.3
5.52          -0.1
6.52          0.0
8.52          0.0